# Geometry (computed, gas phase, Å, at the energy minimum)

## CO[C@H]1N[C@H](S(=O)(=O)c2cccc3ncccc23)[C@H](N)C[C@H]1C, C16H21N3O3S

Rotational constants (GHz): 0.390, 0.195, 0.171

44
CO[C@H]1N[C@H](S(=O)(=O)c2cccc3ncccc23)[C@H](N)C[C@H]1C
H -4.48 -1.19 0.58
H 2.77 2.16 -0.05
H 1.61 0.02 0.11
O -0.44 -0.76 2.82
C 2.03 2.56 0.65
C 1.68 1.48 1.68
C 0.05 0.31 -2.47
H -0.91 0.71 -2.83
S 0.62 -1.06 1.89
H -0.85 1.27 1.02
C 0.80 3.05 -0.13
H -0.15 -0.56 -1.85
H 0.67 0.03 -3.32
H 2.50 3.41 1.15
C 1.19 4.06 -1.20
C -2.39 -1.57 0.75
H 0.57 1.35 3.40
H 2.61 1.06 2.09
N -2.84 -3.43 -1.31
H -4.79 -2.85 -1.24
H 0.31 4.39 -1.76
N 0.80 2.04 2.70
C 0.72 -3.96 -0.86
C -1.59 -3.26 -0.78
C -3.81 -2.70 -0.82
N -0.28 0.85 0.29
H -2.23 -0.86 1.55
C 0.02 1.88 -0.71
O 0.76 1.31 -1.76
C 0.95 0.39 0.90
H 2.04 -2.95 0.53
H 0.12 3.53 0.58
C -3.63 -1.76 0.22
C 1.03 -3.04 0.16
H 1.50 -4.59 -1.27
H -0.84 -4.76 -2.11
C -0.56 -4.07 -1.33
H 1.25 2.81 3.16
H -0.95 2.23 -1.09
H 1.66 4.93 -0.75
C -1.30 -2.33 0.25
C 0.05 -2.24 0.69
O 1.88 -1.51 2.39
H 1.89 3.62 -1.91

## CO[C@H]1N[C@H](S(=O)(=O)c2cccc3ncccc23)[C@@H](N)C[C@H]1C, C16H21N3O3S

Rotational constants (GHz): 0.380, 0.189, 0.174

44
CO[C@H]1N[C@H](S(=O)(=O)c2cccc3ncccc23)[C@@H](N)C[C@H]1C
C -0.93 -1.67 -4.29
H 2.88 -0.16 -1.51
C -1.38 0.39 -3.42
C 1.06 -0.98 2.86
C -1.16 -2.30 -3.05
O -2.53 1.39 1.38
H -2.30 2.78 -0.50
C -1.51 1.78 -3.64
H -0.09 -0.88 0.34
C -0.47 -0.17 1.09
C -2.06 2.12 -1.32
O 2.30 0.03 0.41
C 2.33 0.56 -0.91
C -1.94 0.78 -1.08
H 1.11 -1.36 3.88
N -1.05 -2.13 2.60
C -1.85 2.63 -2.62
C -1.62 -0.14 -2.12
H -0.65 -2.26 -5.16
H -0.90 -0.14 3.19
H 1.33 0.69 -1.31
N 0.28 1.07 0.98
H -0.55 -2.81 2.05
H 2.15 1.89 1.28
H 1.50 -1.74 2.21
C -1.51 -1.55 -1.97
H 3.44 -0.26 4.10
N -1.04 -0.38 -4.49
H -1.07 -3.38 -2.98
C 1.87 0.30 2.73
C 1.69 0.89 1.33
H -1.73 -2.01 -1.02
H 3.77 -0.66 2.41
H -1.33 2.14 -4.65
S -2.14 0.25 0.60
H 3.90 1.01 2.96
H -2.00 -2.10 2.26
C 3.33 0.09 3.07
C -0.41 -0.83 2.48
H -1.96 3.69 -2.80
H 2.85 1.52 -0.92
O -2.95 -0.93 0.63
H 1.45 1.05 3.41
H -0.14 1.78 1.56

## CO[C@H]1N[C@H](S(=O)(=O)c2cccc3ncccc23)[C@@H](N)C[C@@H]1C, C16H21N3O3S

Rotational constants (GHz): 0.431, 0.170, 0.155

44
CO[C@H]1N[C@H](S(=O)(=O)c2cccc3ncccc23)[C@@H](N)C[C@@H]1C
N -1.59 -4.70 1.40
H 2.28 2.26 0.01
H 2.82 0.33 -1.34
O -1.79 2.49 -0.14
H -0.34 0.15 2.93
H -3.46 2.77 -1.23
C 0.81 -0.02 -0.67
C -0.46 2.05 -0.15
S 1.50 -0.47 0.96
H -2.83 -3.35 3.16
H 0.93 4.34 0.52
C 1.84 0.78 -1.48
H -2.28 -1.05 3.94
C 0.55 4.31 -0.50
C 0.49 2.88 -1.00
C -0.09 -2.78 1.20
C -0.87 -5.32 0.49
H -1.15 0.13 -0.11
H -2.23 1.78 -2.05
C -0.59 -0.85 2.61
H 1.72 -0.18 -3.28
C 1.87 2.23 -1.00
H 0.54 0.91 -3.06
H -2.02 3.55 -1.92
H 2.54 2.79 -1.65
O 1.62 0.70 1.78
H 1.55 -3.05 -0.19
C -1.68 -1.54 3.18
C -1.21 -3.44 1.77
H 0.67 -1.00 -1.13
H -0.43 4.78 -0.50
C 0.19 -1.45 1.65
N -0.45 0.66 -0.61
H 0.82 -5.32 -0.85
H -0.15 2.13 0.90
C 0.67 -3.49 0.23
C -2.39 2.65 -1.41
N 1.53 0.74 -2.91
O 2.65 -1.30 0.73
H 1.22 4.90 -1.12
H 0.11 2.87 -2.03
C 0.27 -4.75 -0.12
H -1.19 -6.31 0.22
C -1.99 -2.80 2.76

## CO[C@H]1N[C@@H](S(=O)(=O)c2cccc3ncccc23)[C@H](N)C[C@H]1C, C16H21N3O3S

Rotational constants (GHz): 0.307, 0.243, 0.193

44
CO[C@H]1N[C@@H](S(=O)(=O)c2cccc3ncccc23)[C@H](N)C[C@H]1C
H -1.73 -4.49 -0.57
C 0.31 -2.32 0.74
C -0.08 3.91 -0.15
H 3.39 1.34 0.70
H -1.90 -1.36 2.16
H 0.18 -2.44 2.84
C -0.93 1.53 -1.43
C 0.86 2.95 -0.56
N 0.51 -1.31 -0.30
C 1.73 -0.54 -0.15
C -3.65 1.30 -1.76
C -0.85 -3.85 -0.62
H 0.26 4.82 0.32
O 3.00 1.34 -1.46
C -1.00 -0.76 2.23
O -0.88 -3.01 0.51
H 2.66 -1.11 -0.31
H 3.79 0.11 1.68
C -2.80 0.29 -2.27
H -0.99 -0.26 3.20
C -1.41 3.68 -0.35
H -0.78 -0.34 -2.51
H -0.89 -3.28 -1.55
H 0.54 -1.76 -1.21
N -3.21 2.37 -1.14
C -1.86 2.50 -0.99
H -2.17 4.39 -0.03
H -1.04 -0.01 1.45
C -1.45 0.40 -2.11
C 0.46 1.78 -1.17
C 1.54 -0.88 2.31
H 1.02 0.91 1.26
H 1.53 -0.37 3.27
H 0.05 -4.48 -0.62
S 1.75 0.63 -1.53
H -4.72 1.21 -1.87
H 1.92 3.12 -0.40
H 2.38 -1.59 2.33
O 1.43 -0.13 -2.71
C 0.24 -1.64 2.10
N 3.08 0.81 1.50
H 1.14 -3.05 0.74
C 1.81 0.15 1.22
H -3.23 -0.56 -2.79

## CO[C@H]1N[C@H]([N+](=O)[O-])CC[C@H]1C(F)(F)NO, C7H13F2N3O4

Rotational constants (GHz): 1.068, 0.303, 0.266

29
CO[C@H]1N[C@H]([N+](=O)[O-])CC[C@H]1C(F)(F)NO
C 0.44 -0.50 -1.49
H -0.38 0.59 3.18
H 1.23 -1.86 1.21
H 1.69 -4.31 0.51
H -0.89 0.85 -2.55
N -1.07 1.34 0.07
H 0.47 -1.22 -2.31
F -1.22 -2.65 1.05
O -0.38 3.52 -2.45
O -0.95 3.93 -0.41
H -1.51 -0.20 1.35
N 1.03 -2.55 0.50
H 0.82 1.25 -2.71
C 0.47 0.89 2.55
C 0.07 0.88 -2.02
C -0.71 0.07 0.66
O 1.15 -3.82 1.13
H -1.57 -1.03 -0.92
C -0.58 -0.96 -0.45
O 0.52 0.09 1.38
F -0.56 -3.26 -0.92
H 0.38 1.95 2.31
C -0.07 1.83 -0.85
N -0.52 3.20 -1.29
H 1.43 -0.48 -1.05
H -1.27 2.05 0.77
C -0.31 -2.36 0.07
H 0.90 2.02 -0.39
H 1.39 0.72 3.09

## CO[C@H]1N[C@@H]([N+](=O)[O-])CC[C@H]1C(F)(F)NO, C7H13F2N3O4

Rotational constants (GHz): 0.947, 0.368, 0.335

29
CO[C@H]1N[C@@H]([N+](=O)[O-])CC[C@H]1C(F)(F)NO
H -1.28 -1.33 1.93
C -0.58 1.93 1.01
O 0.27 0.22 -1.29
H -0.31 -4.38 -0.99
C -1.16 0.82 1.87
H 0.84 2.01 -2.19
H 0.29 0.71 -3.25
C -0.97 -0.55 1.24
H -0.63 0.87 2.82
F 0.72 -3.03 1.34
C 0.97 0.37 -0.06
H -0.09 -1.84 -1.42
H -1.59 -0.64 0.35
N -1.50 2.25 -0.20
O -2.62 1.77 -0.24
N 0.75 1.64 0.59
H -2.21 1.02 2.05
H 1.90 0.61 -2.50
O -1.03 3.02 -1.02
H 2.04 0.28 -0.25
H 1.16 2.41 0.09
N -0.11 -2.54 -0.69
C 0.80 -2.13 0.33
H -0.58 2.88 1.54
C 0.87 0.94 -2.36
H 1.11 -0.67 1.77
O 0.35 -3.75 -1.27
C 0.50 -0.74 0.87
F 2.10 -2.17 -0.09